Calculated conformers (isolated molecules, atoms numbered as in the SMILES, hydrogens last, machine-learned potential, ±0.004 eV)

Clc1ccc(BCc2cccs2)cc1:

conformer,shape,ΔE (eV)
1,C4-C5-B6-C7 -173°; C5-B6-C7-C8 98°; B6-C7-C8-C9 -66°,0.000
2,C4-C5-B6-C7 -172°; C5-B6-C7-C8 90°; B6-C7-C8-C9 69°,0.004
3,C4-C5-B6-C7 178°; C5-B6-C7-C8 177°; B6-C7-C8-C9 109°,0.052

C=C(C)[C@@H]1CC[C@H](Oc2ccccc2)C1:

conformer,shape,ΔE (eV)
1,C1-C2-C4-C5 -1°; C6-C7-O8-C9 175°; C7-O8-C9-C10 -3°,0.000
2,C1-C2-C4-C5 -131°; C6-C7-O8-C9 75°; C7-O8-C9-C10 7°,0.002
3,C1-C2-C4-C5 -1°; C6-C7-O8-C9 77°; C7-O8-C9-C10 -2°,0.008
4,C1-C2-C4-C5 120°; C6-C7-O8-C9 77°; C7-O8-C9-C10 175°,0.012
5,C1-C2-C4-C5 120°; C6-C7-O8-C9 168°; C7-O8-C9-C10 179°,0.046

CN(C)COCOCc1ccc(C(F)(F)F)cc1:

conformer,shape,ΔE (eV)
1,C1-N2-C4-O5 66°; N2-C4-O5-C6 180°; C4-O5-C6-O7 68°; O5-C6-O7-C8 59°; C6-O7-C8-C9 63°,0.000
2,C1-N2-C4-O5 166°; N2-C4-O5-C6 -69°; C4-O5-C6-O7 -69°; O5-C6-O7-C8 -65°; C6-O7-C8-C9 -176°,0.022
3,C1-N2-C4-O5 -64°; N2-C4-O5-C6 116°; C4-O5-C6-O7 71°; O5-C6-O7-C8 57°; C6-O7-C8-C9 -90°,0.022
4,C1-N2-C4-O5 -67°; N2-C4-O5-C6 172°; C4-O5-C6-O7 67°; O5-C6-O7-C8 60°; C6-O7-C8-C9 62°,0.097
5,C1-N2-C4-O5 -65°; N2-C4-O5-C6 -168°; C4-O5-C6-O7 -68°; O5-C6-O7-C8 176°; C6-O7-C8-C9 -180°,0.129

c1ccc2c(c1)CCC[C@@H](CN1CCNC1)C2:

conformer,shape,ΔE (eV)
1,C9-C10-C11-N12 -177°; C10-C11-N12-C13 -177°,0.000
2,C9-C10-C11-N12 -56°; C10-C11-N12-C13 176°,0.022
3,C9-C10-C11-N12 -175°; C10-C11-N12-C13 -171°,0.073
4,C9-C10-C11-N12 -63°; C10-C11-N12-C13 -84°,0.084
5,C9-C10-C11-N12 -58°; C10-C11-N12-C13 173°,0.090

N#CC(=O)/C=C/[C@@H](O)[N+](=O)[O-]:

conformer,shape,ΔE (eV)
1,C2-C3-C5-C6 -1°; C5-C6-C7-O8 3°; C6-C7-O8-H15 100°; C6-C7-N9-O10 68°; hydrogen bond O8-H···O11 1.98 Å,0.000
2,C2-C3-C5-C6 0°; C5-C6-C7-O8 131°; C6-C7-O8-H15 79°; C6-C7-N9-O10 82°,0.056
3,C2-C3-C5-C6 1°; C5-C6-C7-O8 -123°; C6-C7-O8-H15 69°; C6-C7-N9-O10 85°,0.059
4,C2-C3-C5-C6 179°; C5-C6-C7-O8 4°; C6-C7-O8-H15 100°; C6-C7-N9-O10 68°; hydrogen bond O8-H···O11 1.98 Å,0.065
5,C2-C3-C5-C6 180°; C5-C6-C7-O8 130°; C6-C7-O8-H15 77°; C6-C7-N9-O10 -94°,0.124

N#CC(=O)/C=C\[C@@H](O)[N+](=O)[O-]:

conformer,shape,ΔE (eV)
1,C2-C3-C5-C6 -174°; C5-C6-C7-O8 155°; C6-C7-O8-H15 168°; C6-C7-N9-O10 29°,0.000
2,C2-C3-C5-C6 -21°; C5-C6-C7-O8 168°; C6-C7-O8-H15 164°; C6-C7-N9-O10 43°,0.028
3,C2-C3-C5-C6 173°; C5-C6-C7-O8 -25°; C6-C7-O8-H15 50°; C6-C7-N9-O10 72°; hydrogen bond O8-H···O4 1.78 Å,0.029
4,C2-C3-C5-C6 6°; C5-C6-C7-O8 78°; C6-C7-O8-H15 171°; C6-C7-N9-O10 36°,0.087